# Conformers of O=C(CCCl)OCC(F)F (calculated, isolated molecules, atoms numbered as in the SMILES, hydrogens last, ±0.4 kJ/mol)

conformer	shape	relative energy (kJ/mol)
1	O1-C2-C3-C4 -37°; C2-C3-C4-Cl5 -68°; O1-C2-O6-C7 -1°; C2-O6-C7-C8 80°; O6-C7-C8-F9 64°	0.0
2	O1-C2-C3-C4 -36°; C2-C3-C4-Cl5 -68°; O1-C2-O6-C7 2°; C2-O6-C7-C8 -80°; O6-C7-C8-F9 -61°	0.3
3	O1-C2-C3-C4 1°; C2-C3-C4-Cl5 -179°; O1-C2-O6-C7 2°; C2-O6-C7-C8 -80°; O6-C7-C8-F9 -62°	0.6
4	O1-C2-C3-C4 -134°; C2-C3-C4-Cl5 60°; O1-C2-O6-C7 4°; C2-O6-C7-C8 -80°; O6-C7-C8-F9 -60°	1.9
5	O1-C2-C3-C4 2°; C2-C3-C4-Cl5 -178°; O1-C2-O6-C7 0°; C2-O6-C7-C8 -177°; O6-C7-C8-F9 -174°	2.2